Bonds broken and formed, calculated (gas phase, 298.15 K, bond dissociation enthalpies in kJ/mol, ±3 kJ/mol):

O=C(Cc1ccccc1SC(CCO)c1cnc[nH]1)c1cnns1 + Cl -> OCCl + CC(Sc1ccccc1CC(=O)c1cnns1)c1cnc[nH]1: ΔH 18.0 kJ/mol
  broken: C-C in O=C(Cc1ccccc1SC(CCO)c1cnc[nH]1)c1cnns1 363.4, Cl-H in Cl 431.1
  formed: C-Cl in OCCl 348.1, C-H in CC(Sc1ccccc1CC(=O)c1cnns1)c1cnc[nH]1 428.4

O=C(Cc1ccncn1)C12CCCCC1CC2 + F -> Fc1ccncn1 + CC(=O)C12CCCCC1CC2: ΔH 35.0 kJ/mol
  broken: C-C in O=C(Cc1ccncn1)C12CCCCC1CC2 393.4, F-H in F 570.3
  formed: C-F in Fc1ccncn1 527.5, C-H in CC(=O)C12CCCCC1CC2 401.2

O=C(Cc1cnccn1)c1cccnn1 + [H][H] -> c1cnccn1 + CC(=O)c1cccnn1: ΔH -27.1 kJ/mol
  broken: C-C in O=C(Cc1cnccn1)c1cccnn1 386.9, H-H in [H][H] 435.4
  formed: C-H in c1cnccn1 449.7, C-H in CC(=O)c1cccnn1 399.7

O=C(Cc1nc(F)c(CCO)cc1OC(F)(F)F)C1CCOCN1 + N -> NO + CCc1cc(OC(F)(F)F)c(CC(=O)C2CCOCN2)nc1F: ΔH 172.2 kJ/mol
  broken: O-C in O=C(Cc1nc(F)c(CCO)cc1OC(F)(F)F)C1CCOCN1 399.7, N-H in N 448.6
  formed: O-N in NO 265.9, C-H in CCc1cc(OC(F)(F)F)c(CC(=O)C2CCOCN2)nc1F 410.2